## Computed conformers (isolated molecules, atoms numbered as in the SMILES, hydrogens last, from a machine-learned potential, ±0.4 kJ/mol)

### COc1nnc(NC(=O)c2c(C)nnn2/C=N/O)nc1S(N)(=O)=O

conformer: shape | energy above the lowest (kJ/mol)
1: C1-O2-C3-N4 0°; N5-C6-N7-C8 149°; C6-N7-C8-O9 -175°; N7-C8-C10-C11 117°; N14-N15-C16-N17 176°; hydrogen bond N22-H···N14 2.30 Å | 0.0
2: C1-O2-C3-N4 0°; N5-C6-N7-C8 -163°; C6-N7-C8-O9 0°; N7-C8-C10-C11 172°; N14-N15-C16-N17 178°; hydrogen bond N7-H···N17 1.78 Å | 4.5
3: C1-O2-C3-N4 3°; N5-C6-N7-C8 -36°; C6-N7-C8-O9 -179°; N7-C8-C10-C11 126°; N14-N15-C16-N17 177° | 17.3
4: C1-O2-C3-N4 -3°; N5-C6-N7-C8 -147°; C6-N7-C8-O9 0°; N7-C8-C10-C11 159°; N14-N15-C16-N17 -179°; hydrogen bond N7-H···N17 1.82 Å | 19.6

### COc1nnc(NC(=O)c2c(C)nnn2/C=N\O)nc1S(N)(=O)=O

1: C1-O2-C3-N4 0°; N5-C6-N7-C8 160°; C6-N7-C8-O9 174°; N7-C8-C10-C11 122°; N14-N15-C16-N17 149°; hydrogen bond N22-H···N14 2.24 Å | 0.0
2: C1-O2-C3-N4 1°; N5-C6-N7-C8 -156°; C6-N7-C8-O9 -176°; N7-C8-C10-C11 -123°; N14-N15-C16-N17 -149°; hydrogen bond N22-H···N14 2.24 Å | 0.0
3: C1-O2-C3-N4 0°; N5-C6-N7-C8 157°; C6-N7-C8-O9 177°; N7-C8-C10-C11 121°; N14-N15-C16-N17 150°; hydrogen bond N22-H···N14 2.23 Å | 0.8

### C=C[C@@H]1CN[C@H]1C(=O)OCOc1cnc(Br)cn1

1: C1-C2-C3-C4 -134°; N5-C6-C7-O8 2°; C6-C7-O9-C10 -180°; C7-O9-C10-O11 -83°; O9-C10-O11-C12 -76° | 0.0
2: C1-C2-C3-C4 -134°; N5-C6-C7-O8 2°; C6-C7-O9-C10 -174°; C7-O9-C10-O11 81°; O9-C10-O11-C12 -177° | 2.2
3: C1-C2-C3-C4 -5°; N5-C6-C7-O8 3°; C6-C7-O9-C10 -174°; C7-O9-C10-O11 82°; O9-C10-O11-C12 75° | 3.5
4: C1-C2-C3-C4 -135°; N5-C6-C7-O8 -180°; C6-C7-O9-C10 -178°; C7-O9-C10-O11 81°; O9-C10-O11-C12 75° | 7.2

### CO/C(CC(C)(C)C)=N/COC(C)=O

1: C1-O2-C3-C4 -179°; O2-C3-C4-C5 88°; C3-C4-C5-C6 -56°; C3-N9-C10-O11 -125°; N9-C10-O11-C12 80° | 0.0
2: C1-O2-C3-C4 180°; O2-C3-C4-C5 -51°; C3-C4-C5-C6 -162°; C3-N9-C10-O11 -134°; N9-C10-O11-C12 85° | 8.2
3: C1-O2-C3-C4 180°; O2-C3-C4-C5 -77°; C3-C4-C5-C6 -179°; C3-N9-C10-O11 77°; N9-C10-O11-C12 179° | 10.1
4: C1-O2-C3-C4 180°; O2-C3-C4-C5 61°; C3-C4-C5-C6 -79°; C3-N9-C10-O11 74°; N9-C10-O11-C12 176° | 11.0

### CC(=O)[C@@H]1CC[C@@H](c2ccc(N)cc2)C1

1: C1-C2-C4-C5 -158°; C6-C7-C8-C9 56°; C10-C11-N12-H27 -156° | 0.0
2: C1-C2-C4-C5 -159°; C6-C7-C8-C9 60°; C10-C11-N12-H27 -155° | 0.1
3: C1-C2-C4-C5 -159°; C6-C7-C8-C9 -125°; C10-C11-N12-H27 -156° | 0.3
4: C1-C2-C4-C5 -75°; C6-C7-C8-C9 -123°; C10-C11-N12-H27 -27° | 0.4
5: C1-C2-C4-C5 -75°; C6-C7-C8-C9 55°; C10-C11-N12-H27 -157° | 0.6

### COP(=O)(OC)OCc1ccc(C)cc1

1: C1-O2-P3-O4 50°; O2-P3-O5-C6 -76°; O2-P3-O7-C8 144°; P3-O7-C8-C9 -101°; O7-C8-C9-C10 83° | 0.0
2: C1-O2-P3-O4 47°; O2-P3-O5-C6 -88°; O2-P3-O7-C8 159°; P3-O7-C8-C9 69°; O7-C8-C9-C10 77° | 0.7
3: C1-O2-P3-O4 -42°; O2-P3-O5-C6 73°; O2-P3-O7-C8 45°; P3-O7-C8-C9 -90°; O7-C8-C9-C10 117° | 3.1
4: C1-O2-P3-O4 -43°; O2-P3-O5-C6 -171°; O2-P3-O7-C8 84°; P3-O7-C8-C9 177°; O7-C8-C9-C10 59° | 4.8
5: C1-O2-P3-O4 -43°; O2-P3-O5-C6 85°; O2-P3-O7-C8 -172°; P3-O7-C8-C9 -163°; O7-C8-C9-C10 54° | 5.6